Computed isomers of C11H12N2O2 (isolated molecules, 298.15 K, machine-learned potential, ±0.2 kcal/mol)

isomer	enthalpy above the lowest of these (kcal/mol)
CC(=O)Nc1cccc(/C=C/C(N)=O)c1	0.0
CC(=O)Nc1cccc(/C=C\C(N)=O)c1	4.1